Calculated reaction enthalpies from bond strengths (isolated molecules, 298.15 K, bond dissociation enthalpies in kcal/mol, machine-learned potential, ±0.5 kcal/mol)

C=CN(C)CNC(C)=O + O → C=C(O)N(C)CNC(C)=O + [H][H]
Broken: C-H in C=CN(C)CNC(C)=O 107.2, O-H in O 118.6
Formed: C-O in C=C(O)N(C)CNC(C)=O 108.6, H-H in [H][H] 104.1
ΔH = 225.8 - 212.7 = 13.1 kcal/mol

CS(=O)(=O)C(N)C(=O)O + S → CS(=O)(=O)C(N)S + O=CO
Broken: C-C in CS(=O)(=O)C(N)C(=O)O 79.5, S-H in S 90.9
Formed: C-S in CS(=O)(=O)C(N)S 64.9, C-H in O=CO 98.4
ΔH = 170.4 - 163.3 = 7.1 kcal/mol